Bond dissociation enthalpies of O=NC(CCC(=O)O)c1ccccc1, calculated (gas phase, 298.15 K, some bonds left out, ±0.03 eV):

bond	radicals formed	bond dissociation enthalpy (eV)
C-N	[N]=O + O=C(O)CC[CH]c1ccccc1	1.236
C-C	O=N[CH]c1ccccc1 + [CH2]CC(=O)O	2.483
C-H	O=N[C](CCC(=O)O)c1ccccc1 + hydrogen atom, [H]	2.866
C-C	O=N[CH]CCC(=O)O + phenyl radical, [c]1ccccc1	3.180
C-C	[CH2]CC(N=O)c1ccccc1 + O=[C]O	4.054
C-H	O=NC(C[CH]C(=O)O)c1ccccc1 + hydrogen atom, [H]	4.096
C-O	O=[C]CCC(N=O)c1ccccc1 + hydroxyl radical, [OH]	4.761
O-H	[O]C(=O)CCC(N=O)c1ccccc1 + hydrogen atom, [H]	4.779
C-H	O=NC(CCC(=O)O)c1c[c]ccc1 + hydrogen atom, [H]	4.890
C-H	O=NC(CCC(=O)O)c1[c]cccc1 + hydrogen atom, [H]	4.891
C-H	O=NC(CCC(=O)O)c1cc[c]cc1 + hydrogen atom, [H]	4.897